Isomers of C6H11NO4S, computed (gas phase, 298.15 K, machine-learned potential, ±0.5 kcal/mol)

{"isomer": "CO[C@]1([N+](=O)[O-])CCS[C@@H](O)C1", "enthalpy_above_the_lowest_of_these_kcal_per_mol": 80.1}
{"isomer": "CS(=O)(=O)[C@]12OCC[C@H]1CNO2", "enthalpy_above_the_lowest_of_these_kcal_per_mol": 60.9}
{"isomer": "CON1C[C@H](S(C)(=O)=O)CC1=O", "enthalpy_above_the_lowest_of_these_kcal_per_mol": 55.3}
{"isomer": "CS(=O)(=O)[C@H]1NC[C@H](O)[C@@H]1C=O", "enthalpy_above_the_lowest_of_these_kcal_per_mol": 29.3}
{"isomer": "CS(=O)(=O)[C@H]1CO[C@@H](N)[C@@H]1C=O", "enthalpy_above_the_lowest_of_these_kcal_per_mol": 28.8}
{"isomer": "CS(=O)(=O)C(=O)CCC(=O)CN", "enthalpy_above_the_lowest_of_these_kcal_per_mol": 28.4}
{"isomer": "N[C@]1(CCO)SCO[C@@H]1C(=O)O", "enthalpy_above_the_lowest_of_these_kcal_per_mol": 13.2}
{"isomer": "CS(=O)(=O)N1C[C@H](CO)CC1=O", "enthalpy_above_the_lowest_of_these_kcal_per_mol": 12.5}
{"isomer": "CS(=O)(=O)[C@H]1C[C@H](CN)C(=O)O1", "enthalpy_above_the_lowest_of_these_kcal_per_mol": 12.0}
{"isomer": "CS(=O)(=O)[C@H]1C[C@H](CN)OC1=O", "enthalpy_above_the_lowest_of_these_kcal_per_mol": 11.0}
{"isomer": "O=C(O)OC[C@]1(O)CNCSC1", "enthalpy_above_the_lowest_of_these_kcal_per_mol": 2.4}
{"isomer": "CS[C@H](O)C(=O)OCNC(C)=O", "enthalpy_above_the_lowest_of_these_kcal_per_mol": 0.0}